Conformers of CC(=O)NCOC(=N)CNC(C)=O (computed, gas phase, atoms numbered as in the SMILES, hydrogens last, from a machine-learned potential, ±0.1 kcal/mol)

conformer	shape	energy above the lowest (kcal/mol)
1	C1-C2-N4-C5 175°; C2-N4-C5-O6 -86°; N4-C5-O6-C7 -66°; C5-O6-C7-N8 -2°; O6-C7-C9-N10 -82°	0.00
2	C1-C2-N4-C5 174°; C2-N4-C5-O6 -90°; N4-C5-O6-C7 -68°; C5-O6-C7-N8 2°; O6-C7-C9-N10 179°	1.66
3	C1-C2-N4-C5 -17°; C2-N4-C5-O6 -75°; N4-C5-O6-C7 -71°; C5-O6-C7-N8 0°; O6-C7-C9-N10 -107°; hydrogen bond N8-H···O13 2.26 Å	2.17
4	C1-C2-N4-C5 -174°; C2-N4-C5-O6 65°; N4-C5-O6-C7 -152°; C5-O6-C7-N8 -26°; O6-C7-C9-N10 -74°; hydrogen bond N10-H···O3 2.23 Å	2.24